**Geometry of CC(=O)CCOC(=O)/C=C\Br, C7H9BrO3 (computed, isolated molecules, Å, at the energy minimum)**

Rotational constants (GHz): 2.033, 0.252, 0.235

20
CC(=O)CCOC(=O)/C=C\Br C7H9BrO3
C -1.9517 -3.0468 -0.2765
C -1.1283 -2.2380 0.6899
O -1.1497 -2.4408 1.8845
C -0.2698 -1.1475 0.0904
C 0.4245 -0.3297 1.1574
O 1.3294 0.6208 0.5682
C 0.7507 1.7204 0.0493
O -0.4379 1.9187 0.0469
C 1.7931 2.6117 -0.4981
C 1.5928 3.7537 -1.1570
Br -0.0509 4.5363 -1.5706
H -2.6688 -2.3949 -0.7760
H -2.4778 -3.8346 0.2528
H -1.3131 -3.4749 -1.0490
H -0.8959 -0.5080 -0.5335
H 0.4654 -1.6124 -0.5716
H 1.0456 -0.9557 1.7886
H -0.2997 0.1951 1.7748
H 2.8154 2.2938 -0.3490
H 2.4265 4.3329 -1.5216